Bond dissociation enthalpies (computed, isolated molecules, 298.15 K, from a machine-learned potential, ±0.5 kcal/mol)

**c1cc2c([nH]1)CCCN2**

bond,radicals formed,bond dissociation enthalpy (kcal/mol)
C-H,[c]1c[nH]c2c1NCCC2 + [H] (hydrogen atom),119.5
C-H,[c]1cc2c([nH]1)CCCN2 + [H] (hydrogen atom),119.4
C-H,[CH]1CNc2cc[nH]c2C1 + [H] (hydrogen atom),100.2
C-H,[CH]1CCc2[nH]ccc2N1 + [H] (hydrogen atom),90.6
C-H,[CH]1CCNc2cc[nH]c21 + [H] (hydrogen atom),82.6
N-H,c1cc2c([nH]1)CCC[N]2 + [H] (hydrogen atom),81.7
N-H,C1=CC2=C(CCCN2)[N]1 + [H] (hydrogen atom),80.7

**c1cc2c([nH]1)CCCO2**

bond,radicals formed,bond dissociation enthalpy (kcal/mol)
C-H,[c]1c[nH]c2c1OCCC2 + [H] (hydrogen atom),120.4
C-H,[c]1cc2c([nH]1)CCCO2 + [H] (hydrogen atom),119.5
C-H,[CH]1COc2cc[nH]c2C1 + [H] (hydrogen atom),100.2
C-H,[CH]1CCc2[nH]ccc2O1 + [H] (hydrogen atom),95.5
N-H,C1=CC2=C(CCCO2)[N]1 + [H] (hydrogen atom),85.4
C-H,[CH]1CCOc2cc[nH]c21 + [H] (hydrogen atom),83.8

**c1cc2c([nH]1)CCCS2**

bond,radicals formed,bond dissociation enthalpy (kcal/mol)
C-H,[c]1c[nH]c2c1SCCC2 + [H] (hydrogen atom),119.9
C-H,[c]1cc2c([nH]1)CCCS2 + [H] (hydrogen atom),119.6
C-H,[CH]1CSc2cc[nH]c2C1 + [H] (hydrogen atom),98.4
C-H,[CH]1CCc2[nH]ccc2S1 + [H] (hydrogen atom),91.9
N-H,C1=CC2=C(CCCS2)[N]1 + [H] (hydrogen atom),86.0
C-H,[CH]1CCSc2cc[nH]c21 + [H] (hydrogen atom),83.0